## Calculated tautomeric equilibria (isolated molecules, 298.15 K, machine-learned potential, ±0.02 eV)

tautomer A: tautomer B, ΔH (A to B) (eV), ΔG (A to B) (eV)
C#CCC(CCC)N=O: C#CCC(CCC)=NO, -0.734, -0.732
CS(=O)(=O)OC1CC(C=O)CO1: CS(=O)(=O)OC1CC(=CO)CO1, 0.392, 0.391